**Conformers (calculated, isolated molecules, atoms numbered as in the SMILES, hydrogens last, from a machine-learned potential, ±0.1 kcal/mol)**

CCO[C@@H]1C[C@@H]2[C@H](CN(C(=O)O[C@@H]3CCCCSC3)[C@H]2CCO)N1:

| conformer | shape | ΔE (kcal/mol) |
| --- | --- | --- |
| 1 | C1-C2-O3-C4 176°; C2-O3-C4-C5 180°; C8-N9-C10-O11 15°; N9-C10-O12-C13 -178°; C10-O12-C13-C14 -159° | 0.00 |
| 2 | C1-C2-O3-C4 74°; C2-O3-C4-C5 176°; C8-N9-C10-O11 -173°; N9-C10-O12-C13 175°; C10-O12-C13-C14 -84°; hydrogen bond O23-H···O11 1.93 Å | 0.56 |
| 3 | C1-C2-O3-C4 177°; C2-O3-C4-C5 -169°; C8-N9-C10-O11 16°; N9-C10-O12-C13 176°; C10-O12-C13-C14 -81° | 1.72 |
| 4 | C1-C2-O3-C4 -111°; C2-O3-C4-C5 174°; C8-N9-C10-O11 16°; N9-C10-O12-C13 -176°; C10-O12-C13-C14 -156° | 2.20 |
| 5 | C1-C2-O3-C4 -180°; C2-O3-C4-C5 -86°; C8-N9-C10-O11 -164°; N9-C10-O12-C13 178°; C10-O12-C13-C14 -83° | 3.27 |

CP(C)c1cccc(CBr)c1:

| conformer | shape | ΔE (kcal/mol) |
| --- | --- | --- |
| 1 | C1-P2-C4-C5 131°; C7-C8-C9-Br10 92° | 0.00 |
| 2 | C1-P2-C4-C5 -114°; C7-C8-C9-Br10 86° | 0.05 |

CC(=O)N[C@@H]1CN(OC(C)=O)CCO1:

| conformer | shape | ΔE (kcal/mol) |
| --- | --- | --- |
| 1 | C1-C2-N4-C5 -175°; C2-N4-C5-C6 -86°; C6-N7-O8-C9 159°; N7-O8-C9-C10 -176°; N4 on C5 equatorial; O8 on N7 equatorial | 0.00 |
| 2 | C1-C2-N4-C5 -172°; C2-N4-C5-C6 -143°; C6-N7-O8-C9 118°; N7-O8-C9-C10 0°; N4 on C5 equatorial; O8 on N7 equatorial | 1.10 |
| 3 | C1-C2-N4-C5 -176°; C2-N4-C5-C6 -86°; C6-N7-O8-C9 115°; N7-O8-C9-C10 -1°; N4 on C5 equatorial; O8 on N7 equatorial | 1.37 |
| 4 | C1-C2-N4-C5 166°; C2-N4-C5-C6 56°; C6-N7-O8-C9 86°; N7-O8-C9-C10 178°; N4 on C5 equatorial; O8 on N7 equatorial | 1.79 |
| 5 | C1-C2-N4-C5 165°; C2-N4-C5-C6 56°; C6-N7-O8-C9 -158°; N7-O8-C9-C10 176°; N4 on C5 equatorial; O8 on N7 axial | 3.13 |

CS(=O)(=O)[C@@H]1C[C@H](Br)CCC1=O:

| conformer | shape | ΔE (kcal/mol) |
| --- | --- | --- |
| 1 | C1-S2-C5-C6 -179° | 0.00 |
| 2 | C1-S2-C5-C6 71° | 0.20 |
| 3 | C1-S2-C5-C6 -169° | 0.41 |
| 4 | C1-S2-C5-C6 -168° | 0.80 |
| 5 | C1-S2-C5-C6 -173° | 2.26 |

c1ccc(OC[C@@]2(Oc3nncs3)CCCNC2)nc1:

| conformer | shape | ΔE (kcal/mol) |
| --- | --- | --- |
| 1 | C3-C4-O5-C6 178°; C4-O5-C6-C7 176°; O5-C6-C7-O8 52°; C6-C7-O8-C9 58°; C7-O8-C9-N10 4°; C6 on C7 equatorial; O8 on C7 axial | 0.00 |
| 2 | C3-C4-O5-C6 175°; C4-O5-C6-C7 180°; O5-C6-C7-O8 52°; C6-C7-O8-C9 59°; C7-O8-C9-N10 4°; C6 on C7 equatorial; O8 on C7 axial | 1.44 |
| 3 | C3-C4-O5-C6 178°; C4-O5-C6-C7 -99°; O5-C6-C7-O8 69°; C6-C7-O8-C9 66°; C7-O8-C9-N10 5°; C6 on C7 equatorial; O8 on C7 axial | 1.55 |
| 4 | C3-C4-O5-C6 180°; C4-O5-C6-C7 102°; O5-C6-C7-O8 -176°; C6-C7-O8-C9 -77°; C7-O8-C9-N10 25°; C6 on C7 equatorial; O8 on C7 axial | 1.76 |
| 5 | C3-C4-O5-C6 -178°; C4-O5-C6-C7 101°; O5-C6-C7-O8 -86°; C6-C7-O8-C9 75°; C7-O8-C9-N10 15°; C6 on C7 equatorial; O8 on C7 axial | 1.92 |

C#CC[SiH2]CC1CC1:

| conformer | shape | ΔE (kcal/mol) |
| --- | --- | --- |
| 1 | C2-C3-Si4-C5 59°; C3-Si4-C5-C6 60°; Si4-C5-C6-C7 -84° | 0.00 |
| 2 | C2-C3-Si4-C5 53°; C3-Si4-C5-C6 50°; Si4-C5-C6-C7 150° | 0.56 |
| 3 | C2-C3-Si4-C5 59°; C3-Si4-C5-C6 179°; Si4-C5-C6-C7 153° | 0.99 |
| 4 | C2-C3-Si4-C5 -56°; C3-Si4-C5-C6 178°; Si4-C5-C6-C7 153° | 1.08 |
| 5 | C2-C3-Si4-C5 -178°; C3-Si4-C5-C6 -60°; Si4-C5-C6-C7 157° | 1.16 |